Computed geometry (gas phase, Å, at the energy minimum):

33
C12H17FO2Si
O 2.2975 0.9655 -0.3575
Si -0.1335 1.4028 2.0104
C 1.2555 2.5372 2.5037
H -0.2090 0.0517 4.0842
H 1.5611 -3.7642 -3.2314
C -1.2228 -1.5432 -1.7392
H 2.0229 -1.3753 -2.6702
H -0.2071 -0.7432 0.7687
O 1.0226 1.1047 -2.5968
H -0.6095 0.9374 -1.3602
F -0.7159 -4.9214 -2.8909
H 0.8733 3.4014 3.0488
C 1.1826 0.4804 -0.2945
C 0.7976 -3.1288 -2.8084
H -2.4684 -3.3068 -1.9065
C -1.4909 -2.8724 -2.0524
C 1.0462 -1.8013 -2.4873
C -1.4067 2.3310 1.0086
C -0.9331 0.6255 3.5045
H 1.3590 -0.4887 1.5712
C 0.5821 -0.0170 0.9676
H -2.0141 -0.9215 -1.3398
H 1.7960 2.8968 1.6277
H -2.1920 1.6684 0.6405
H -1.7422 -0.0473 3.2178
H 1.8591 1.3879 -2.1966
H -1.8832 3.0951 1.6249
H -0.9592 2.8349 0.1505
C 0.0408 -1.0005 -1.9476
C 0.3401 0.4341 -1.5756
C -0.4694 -3.6384 -2.5798
H 1.9728 2.0247 3.1457
H -1.3521 1.3906 4.1598

Structure: C[Si](C)(C)CC(=O)[C@@H](O)c1ccc(F)cc1